Calculated bond strengths (gas phase, 298.15 K, some bonds left out, ±1.9 kJ/mol):

**N#CCN=CCS**

{"bond": "C-S", "radicals_formed": "[CH2]C=NCC#N + sulfanyl radical, [SH]", "bond_dissociation_enthalpy_kj_per_mol": 267.8}
{"bond": "C-N", "radicals_formed": "[CH2]C#N + [N]=CCS", "bond_dissociation_enthalpy_kj_per_mol": 275.2}
{"bond": "C-H", "radicals_formed": "N#CCN=C[CH]S + hydrogen atom, [H]", "bond_dissociation_enthalpy_kj_per_mol": 344.2}
{"bond": "C-H", "radicals_formed": "N#C[CH]N=CCS + hydrogen atom, [H]", "bond_dissociation_enthalpy_kj_per_mol": 347.0}
{"bond": "C-C", "radicals_formed": "[CH]=NCC#N + [CH2]S", "bond_dissociation_enthalpy_kj_per_mol": 358.1}
{"bond": "S-H", "radicals_formed": "N#CCN=CC[S] + hydrogen atom, [H]", "bond_dissociation_enthalpy_kj_per_mol": 367.6}
{"bond": "C-H", "radicals_formed": "N#CCN=[C]CS + hydrogen atom, [H]", "bond_dissociation_enthalpy_kj_per_mol": 416.5}
{"bond": "C-C", "radicals_formed": "[C]#N + [CH2]N=CCS", "bond_dissociation_enthalpy_kj_per_mol": 439.4}

**CN(CO)C(=O)CC=O**

{"bond": "C-C", "radicals_formed": "CN([C]=O)CO + [CH2]C=O", "bond_dissociation_enthalpy_kj_per_mol": 329.3}
{"bond": "C-C", "radicals_formed": "[CH2]C(=O)N(C)CO + formyl radical, [CH]=O", "bond_dissociation_enthalpy_kj_per_mol": 330.1}
{"bond": "C-H", "radicals_formed": "CN(CO)C(=O)C[C]=O + hydrogen atom, [H]", "bond_dissociation_enthalpy_kj_per_mol": 374.0}
{"bond": "C-H", "radicals_formed": "CN(CO)C(=O)[CH]C=O + hydrogen atom, [H]", "bond_dissociation_enthalpy_kj_per_mol": 375.9}
{"bond": "C-N", "radicals_formed": "methyl radical, [CH3] + O=CCC(=O)[N]CO", "bond_dissociation_enthalpy_kj_per_mol": 380.6}
{"bond": "C-O", "radicals_formed": "[CH2]N(C)C(=O)CC=O + hydroxyl radical, [OH]", "bond_dissociation_enthalpy_kj_per_mol": 382.6}
{"bond": "C-N", "radicals_formed": "C[N]C(=O)CC=O + [CH2]O", "bond_dissociation_enthalpy_kj_per_mol": 387.1}
{"bond": "C-N", "radicals_formed": "C[N]CO + O=[C]CC=O", "bond_dissociation_enthalpy_kj_per_mol": 390.3}
{"bond": "C-H", "radicals_formed": "[CH2]N(CO)C(=O)CC=O + hydrogen atom, [H]", "bond_dissociation_enthalpy_kj_per_mol": 390.5}
{"bond": "O-H", "radicals_formed": "CN(C[O])C(=O)CC=O + hydrogen atom, [H]", "bond_dissociation_enthalpy_kj_per_mol": 448.8}

**CC(=O)C1CCN1**

{"bond": "C-H", "radicals_formed": "CC(=O)[C]1CCN1 + hydrogen atom, [H]", "bond_dissociation_enthalpy_kj_per_mol": 334.3}
{"bond": "C-C", "radicals_formed": "acetyl radical, C[C]=O + [CH]1CCN1", "bond_dissociation_enthalpy_kj_per_mol": 339.7}
{"bond": "C-C", "radicals_formed": "methyl radical, [CH3] + O=[C]C1CCN1", "bond_dissociation_enthalpy_kj_per_mol": 355.3}
{"bond": "N-H", "radicals_formed": "CC(=O)C1CC[N]1 + hydrogen atom, [H]", "bond_dissociation_enthalpy_kj_per_mol": 398.2}
{"bond": "C-H", "radicals_formed": "CC(=O)C1C[CH]N1 + hydrogen atom, [H]", "bond_dissociation_enthalpy_kj_per_mol": 399.3}
{"bond": "C-H", "radicals_formed": "[CH2]C(=O)C1CCN1 + hydrogen atom, [H]", "bond_dissociation_enthalpy_kj_per_mol": 403.3}
{"bond": "C-H", "radicals_formed": "CC(=O)C1[CH]CN1 + hydrogen atom, [H]", "bond_dissociation_enthalpy_kj_per_mol": 422.0}

**OCN=CCC(F)(F)F**

{"bond": "C-N", "radicals_formed": "[CH2]O + [N]=CCC(F)(F)F", "bond_dissociation_enthalpy_kj_per_mol": 320.7}
{"bond": "C-H", "radicals_formed": "O[CH]N=CCC(F)(F)F + hydrogen atom, [H]", "bond_dissociation_enthalpy_kj_per_mol": 326.9}
{"bond": "C-O", "radicals_formed": "hydroxyl radical, [OH] + [CH2]N=CCC(F)(F)F", "bond_dissociation_enthalpy_kj_per_mol": 357.2}
{"bond": "C-C", "radicals_formed": "[CH2]C=NCO + F[C](F)F", "bond_dissociation_enthalpy_kj_per_mol": 373.0}
{"bond": "C-H", "radicals_formed": "OCN=C[CH]C(F)(F)F + hydrogen atom, [H]", "bond_dissociation_enthalpy_kj_per_mol": 385.6}
{"bond": "C-C", "radicals_formed": "[CH]=NCO + [CH2]C(F)(F)F", "bond_dissociation_enthalpy_kj_per_mol": 388.6}
{"bond": "C-H", "radicals_formed": "OCN=[C]CC(F)(F)F + hydrogen atom, [H]", "bond_dissociation_enthalpy_kj_per_mol": 416.8}
{"bond": "O-H", "radicals_formed": "[O]CN=CCC(F)(F)F + hydrogen atom, [H]", "bond_dissociation_enthalpy_kj_per_mol": 438.9}
{"bond": "C-F", "radicals_formed": "OCN=CC[C](F)F + fluorine atom, [F]", "bond_dissociation_enthalpy_kj_per_mol": 533.7}